Vibrations (computed, isolated molecules, harmonic)

**OCCc1cccc(C(F)(F)F)c1, C9H9F3O**

Harmonic vibrations (cm^-1): 3, 32, 87, 125, 140, 188, 252, 316, 331, 339, 357, 415, 435, 473, 516, 566, 588, 662, 670, 719, 750, 814, 857, 880, 924, 942, 966, 1004, 1018, 1053, 1091, 1097, 1120, 1179, 1187, 1197, 1210, 1227, 1230, 1328, 1346, 1355, 1375, 1391, 1421, 1482, 1486, 1514, 1530, 1642, 1664, 3015, 3048, 3103, 3112, 3182, 3188, 3202, 3219, 3822
Zero-point energy: 438.9 kJ/mol
Entropy at 298.15 K (vibrations below 60 cm^-1 counted as 60): 450.1 J/(mol K)
Rotational constants (GHz): 1.474, 0.442, 0.391

**OCCc1cccc(C2CC2)c1, C11H14O**

Harmonic vibrations (cm^-1): 35, 64, 84, 138, 158, 184, 260, 337, 354, 355, 403, 436, 477, 536, 549, 640, 709, 720, 791, 800, 832, 853, 876, 901, 915, 932, 939, 983, 992, 1015, 1049, 1053, 1076, 1088, 1092, 1112, 1134, 1179, 1186, 1204, 1207, 1226, 1228, 1263, 1324, 1348, 1360, 1387, 1419, 1426, 1475, 1476, 1485, 1511, 1516, 1534, 1635, 1656, 3012, 3044, 3097, 3107, 3144, 3147, 3162, 3169, 3171, 3178, 3198, 3230, 3244, 3808
Zero-point energy: 590.0 kJ/mol
Entropy at 298.15 K (vibrations below 60 cm^-1 counted as 60): 438.7 J/(mol K)
Rotational constants (GHz): 1.354, 0.651, 0.496